Computed forces (±0.00018 hartree/bohr), one bond to hydrogen stretched or pressed. Atoms in the order of the SMILES, hydrogens last

molecule                    bond    relaxed length (bohr)  length (bohr)  force on H, away from its neighbour (hartree/bohr)  energy above the relaxed shape (hartree)
NC(=O)/C=C\[C@H]1C[C@H]1Br  C7–H15  2.041                  2.449          -0.0811                                             0.0202
C#C[C@H]1CCN1               C5–H12  2.064                  2.269          -0.0495                                             0.0057
CO[C@](O)(S)CC(C)C          C1–H10  2.057                  2.674          -0.0874                                             0.0365